Bond dissociation enthalpy by substituent, calculated (gas phase, 298.15 K, ±1.9 kJ/mol)

| substituent | molecule | product | bond dissociation enthalpy (kJ/mol) |
| --- | --- | --- | --- |
| ethynyl | C#CCC(N)COC | C#C[CH]C(N)COC + [H] | 375.8 |
| mercapto | COCC(N)CS | COCC(N)[CH]S + [H] | 396.3 |
| ethyl | CCCC(N)COC | CC[CH]C(N)COC + [H] | 415.9 |
| phenyl | COCC(N)Cc1ccccc1 | COCC(N)[CH]c1ccccc1 + [H] | 373.3 |
| H | COCC(C)N | [CH2]C(N)COC + [H] | 427.2 |
| methyl | CCC(N)COC | C[CH]C(N)COC + [H] | 414.6 |
| tert-butyl | COCC(N)CC(C)(C)C | COCC(N)[CH]C(C)(C)C + [H] | 410.9 |
| acetoxy | COCC(N)COC(C)=O | COCC(N)[CH]OC(C)=O + [H] | 415.9 |